Enthalpies of homolysis (calculated, isolated molecules, 298.15 K, machine-learned potential, ±2 kJ/mol)

CC(=O)NCC(C)(C)OC(C)=O

{"bond": "N-H", "radicals_formed": "CC(=O)[N]CC(C)(C)OC(C)=O + [H]", "enthalpy_of_homolysis_kj_per_mol": 455}
{"bond": "C-H", "radicals_formed": "[CH2]C(C)(CNC(C)=O)OC(C)=O + [H]", "enthalpy_of_homolysis_kj_per_mol": 434}
{"bond": "C-O", "radicals_formed": "CC(=O)NCC(C)(C)[O] + C[C]=O", "enthalpy_of_homolysis_kj_per_mol": 416}
{"bond": "C-N", "radicals_formed": "CC([NH])=O + [CH2]C(C)(C)OC(C)=O", "enthalpy_of_homolysis_kj_per_mol": 412}
{"bond": "C-H", "radicals_formed": "[CH2]C(=O)OC(C)(C)CNC(C)=O + [H]", "enthalpy_of_homolysis_kj_per_mol": 412}
{"bond": "C-H", "radicals_formed": "[CH2]C(=O)NCC(C)(C)OC(C)=O + [H]", "enthalpy_of_homolysis_kj_per_mol": 412}
{"bond": "C-N", "radicals_formed": "C[C]=O + CC(=O)OC(C)(C)C[NH]", "enthalpy_of_homolysis_kj_per_mol": 410}
{"bond": "C-H", "radicals_formed": "CC(=O)N[CH]C(C)(C)OC(C)=O + [H]", "enthalpy_of_homolysis_kj_per_mol": 387}
{"bond": "C-C", "radicals_formed": "CC(=O)NCC(C)(C)O[C]=O + [CH3]", "enthalpy_of_homolysis_kj_per_mol": 387}
{"bond": "C-O", "radicals_formed": "C[C](C)CNC(C)=O + CC([O])=O", "enthalpy_of_homolysis_kj_per_mol": 380}
{"bond": "C-C", "radicals_formed": "C[C](CNC(C)=O)OC(C)=O + [CH3]", "enthalpy_of_homolysis_kj_per_mol": 375}
{"bond": "C-C", "radicals_formed": "[CH3] + CC(=O)OC(C)(C)CN[C]=O", "enthalpy_of_homolysis_kj_per_mol": 372}
{"bond": "C-C", "radicals_formed": "[CH2]NC(C)=O + C[C](C)OC(C)=O", "enthalpy_of_homolysis_kj_per_mol": 354}

CC(=O)NCC(C)(C)S

{"bond": "N-H", "radicals_formed": "CC(=O)[N]CC(C)(C)S + [H]", "enthalpy_of_homolysis_kj_per_mol": 452}
{"bond": "C-H", "radicals_formed": "[CH2]C(C)(S)CNC(C)=O + [H]", "enthalpy_of_homolysis_kj_per_mol": 423}
{"bond": "C-H", "radicals_formed": "[CH2]C(=O)NCC(C)(C)S + [H]", "enthalpy_of_homolysis_kj_per_mol": 412}
{"bond": "C-N", "radicals_formed": "C[C]=O + CC(C)(S)C[NH]", "enthalpy_of_homolysis_kj_per_mol": 405}
{"bond": "C-N", "radicals_formed": "CC([NH])=O + [CH2]C(C)(C)S", "enthalpy_of_homolysis_kj_per_mol": 404}
{"bond": "C-H", "radicals_formed": "CC(=O)N[CH]C(C)(C)S + [H]", "enthalpy_of_homolysis_kj_per_mol": 396}
{"bond": "C-C", "radicals_formed": "[CH3] + CC(C)(S)CN[C]=O", "enthalpy_of_homolysis_kj_per_mol": 371}
{"bond": "S-H", "radicals_formed": "CC(=O)NCC(C)(C)[S] + [H]", "enthalpy_of_homolysis_kj_per_mol": 368}
{"bond": "C-C", "radicals_formed": "C[C](S)CNC(C)=O + [CH3]", "enthalpy_of_homolysis_kj_per_mol": 353}
{"bond": "C-C", "radicals_formed": "[CH2]NC(C)=O + C[C](C)S", "enthalpy_of_homolysis_kj_per_mol": 330}
{"bond": "C-S", "radicals_formed": "C[C](C)CNC(C)=O + [SH]", "enthalpy_of_homolysis_kj_per_mol": 314}

CC(=O)NCC(C)(C)S(C)(=O)=O

{"bond": "N-H", "radicals_formed": "CC(=O)[N]CC(C)(C)S(C)(=O)=O + [H]", "enthalpy_of_homolysis_kj_per_mol": 459}
{"bond": "C-H", "radicals_formed": "[CH2]S(=O)(=O)C(C)(C)CNC(C)=O + [H]", "enthalpy_of_homolysis_kj_per_mol": 437}
{"bond": "C-H", "radicals_formed": "[CH2]C(C)(CNC(C)=O)S(C)(=O)=O + [H]", "enthalpy_of_homolysis_kj_per_mol": 425}
{"bond": "C-H", "radicals_formed": "[CH2]C(=O)NCC(C)(C)S(C)(=O)=O + [H]", "enthalpy_of_homolysis_kj_per_mol": 412}
{"bond": "C-N", "radicals_formed": "C[C]=O + CC(C)(C[NH])S(C)(=O)=O", "enthalpy_of_homolysis_kj_per_mol": 409}
{"bond": "C-N", "radicals_formed": "CC([NH])=O + [CH2]C(C)(C)S(C)(=O)=O", "enthalpy_of_homolysis_kj_per_mol": 407}
{"bond": "C-H", "radicals_formed": "CC(=O)N[CH]C(C)(C)S(C)(=O)=O + [H]", "enthalpy_of_homolysis_kj_per_mol": 383}
{"bond": "C-C", "radicals_formed": "[CH3] + CC(C)(CN[C]=O)S(C)(=O)=O", "enthalpy_of_homolysis_kj_per_mol": 374}
{"bond": "C-C", "radicals_formed": "C[C](CNC(C)=O)S(C)(=O)=O + [CH3]", "enthalpy_of_homolysis_kj_per_mol": 372}
{"bond": "C-C", "radicals_formed": "[CH2]NC(C)=O + C[C](C)S(C)(=O)=O", "enthalpy_of_homolysis_kj_per_mol": 349}
{"bond": "C-S", "radicals_formed": "C[C](C)CNC(C)=O + C[S](=O)=O", "enthalpy_of_homolysis_kj_per_mol": 306}
{"bond": "C-S", "radicals_formed": "CC(=O)NCC(C)(C)[S](=O)=O + [CH3]", "enthalpy_of_homolysis_kj_per_mol": 295}

CC(=O)NCC(C)(C)c1ccccc1

{"bond": "C-H", "radicals_formed": "CC(=O)NCC(C)(C)c1cc[c]cc1 + [H]", "enthalpy_of_homolysis_kj_per_mol": 473}
{"bond": "C-H", "radicals_formed": "CC(=O)NCC(C)(C)c1c[c]ccc1 + [H]", "enthalpy_of_homolysis_kj_per_mol": 470}
{"bond": "C-H", "radicals_formed": "CC(=O)NCC(C)(C)c1[c]cccc1 + [H]", "enthalpy_of_homolysis_kj_per_mol": 465}
{"bond": "N-H", "radicals_formed": "CC(=O)[N]CC(C)(C)c1ccccc1 + [H]", "enthalpy_of_homolysis_kj_per_mol": 448}
{"bond": "C-H", "radicals_formed": "[CH2]C(C)(CNC(C)=O)c1ccccc1 + [H]", "enthalpy_of_homolysis_kj_per_mol": 427}
{"bond": "C-C", "radicals_formed": "C[C](C)CNC(C)=O + [c]1ccccc1", "enthalpy_of_homolysis_kj_per_mol": 419}
{"bond": "C-H", "radicals_formed": "[CH2]C(=O)NCC(C)(C)c1ccccc1 + [H]", "enthalpy_of_homolysis_kj_per_mol": 412}
{"bond": "C-N", "radicals_formed": "CC([NH])=O + [CH2]C(C)(C)c1ccccc1", "enthalpy_of_homolysis_kj_per_mol": 410}
{"bond": "C-N", "radicals_formed": "C[C]=O + CC(C)(C[NH])c1ccccc1", "enthalpy_of_homolysis_kj_per_mol": 410}
{"bond": "C-H", "radicals_formed": "CC(=O)N[CH]C(C)(C)c1ccccc1 + [H]", "enthalpy_of_homolysis_kj_per_mol": 392}
{"bond": "C-C", "radicals_formed": "[CH3] + CC(C)(CN[C]=O)c1ccccc1", "enthalpy_of_homolysis_kj_per_mol": 369}
{"bond": "C-C", "radicals_formed": "C[C](CNC(C)=O)c1ccccc1 + [CH3]", "enthalpy_of_homolysis_kj_per_mol": 327}
{"bond": "C-C", "radicals_formed": "[CH2]NC(C)=O + C[C](C)c1ccccc1", "enthalpy_of_homolysis_kj_per_mol": 298}